**Conformers of CN[C@H]1NCCCS1, computed (isolated molecules, atoms numbered as in the SMILES, hydrogens last, ±0.4 kJ/mol)**

{"conformer": "1", "shape": "C1-N2-C3-N4 173°; N2 on C3 equatorial", "relative_energy_kj_per_mol": 0.0}
{"conformer": "2", "shape": "C1-N2-C3-N4 177°", "relative_energy_kj_per_mol": 11.5}
{"conformer": "3", "shape": "C1-N2-C3-N4 59°", "relative_energy_kj_per_mol": 15.0}
{"conformer": "4", "shape": "C1-N2-C3-N4 -47°; N2 on C3 equatorial", "relative_energy_kj_per_mol": 16.4}
{"conformer": "5", "shape": "C1-N2-C3-N4 -55°", "relative_energy_kj_per_mol": 23.4}